Conformers, computed (isolated molecules, atoms numbered as in the SMILES, hydrogens last, ±0.1 kcal/mol)

C=C[C@H](S/C=C/C1CC1)C(C)C:

conformer: shape | energy above the lowest (kcal/mol)
1: C1-C2-C3-S4 -111°; C2-C3-S4-C5 62°; C3-S4-C5-C6 134°; C5-C6-C7-C8 147°; C2-C3-C10-C11 -177° | 0.00
2: C1-C2-C3-S4 -116°; C2-C3-S4-C5 67°; C3-S4-C5-C6 146°; C5-C6-C7-C8 -85°; C2-C3-C10-C11 -66° | 1.14
3: C1-C2-C3-S4 9°; C2-C3-S4-C5 73°; C3-S4-C5-C6 137°; C5-C6-C7-C8 147°; C2-C3-C10-C11 -163° | 1.57
4: C1-C2-C3-S4 -118°; C2-C3-S4-C5 64°; C3-S4-C5-C6 -173°; C5-C6-C7-C8 -98°; C2-C3-C10-C11 55° | 1.64
5: C1-C2-C3-S4 -112°; C2-C3-S4-C5 -73°; C3-S4-C5-C6 -137°; C5-C6-C7-C8 -97°; C2-C3-C10-C11 -57° | 2.54

C=C[C@H](S/C=C\C1CC1)C(C)C:

1: C1-C2-C3-S4 -110°; C2-C3-S4-C5 60°; C3-S4-C5-C6 65°; C5-C6-C7-C8 161°; C2-C3-C10-C11 -178° | 0.00
2: C1-C2-C3-S4 -118°; C2-C3-S4-C5 65°; C3-S4-C5-C6 175°; C5-C6-C7-C8 61°; C2-C3-C10-C11 57° | 0.50
3: C1-C2-C3-S4 -120°; C2-C3-S4-C5 64°; C3-S4-C5-C6 176°; C5-C6-C7-C8 -61°; C2-C3-C10-C11 -70° | 0.54
4: C1-C2-C3-S4 -119°; C2-C3-S4-C5 66°; C3-S4-C5-C6 178°; C5-C6-C7-C8 -144°; C2-C3-C10-C11 65° | 1.13
5: C1-C2-C3-S4 -122°; C2-C3-S4-C5 167°; C3-S4-C5-C6 168°; C5-C6-C7-C8 -152°; C2-C3-C10-C11 54° | 1.83

C=C[C@H](S/C=C/C1CC1)C1CCC1:

1: C1-C2-C3-S4 115°; C2-C3-S4-C5 -65°; C3-S4-C5-C6 -141°; C5-C6-C7-C8 16°; C2-C3-C10-C11 -172° | 0.00
2: C1-C2-C3-S4 -118°; C2-C3-S4-C5 65°; C3-S4-C5-C6 -141°; C5-C6-C7-C8 20°; C2-C3-C10-C11 -67° | 0.32
3: C1-C2-C3-S4 -114°; C2-C3-S4-C5 66°; C3-S4-C5-C6 145°; C5-C6-C7-C8 -85°; C2-C3-C10-C11 -69° | 0.70
4: C1-C2-C3-S4 -116°; C2-C3-S4-C5 65°; C3-S4-C5-C6 -145°; C5-C6-C7-C8 17°; C2-C3-C10-C11 -70° | 1.22
5: C1-C2-C3-S4 -120°; C2-C3-S4-C5 152°; C3-S4-C5-C6 145°; C5-C6-C7-C8 147°; C2-C3-C10-C11 61° | 1.78

C=C[C@H](S/C=C/C1CC1)S(C)(=O)=O:

1: C1-C2-C3-S4 -124°; C2-C3-S4-C5 -50°; C3-S4-C5-C6 125°; C5-C6-C7-C8 -145°; C2-C3-S10-C11 -178° | 0.00
2: C1-C2-C3-S4 -123°; C2-C3-S4-C5 157°; C3-S4-C5-C6 -134°; C5-C6-C7-C8 11°; C2-C3-S10-C11 -67° | 1.90
3: C1-C2-C3-S4 -117°; C2-C3-S4-C5 -49°; C3-S4-C5-C6 129°; C5-C6-C7-C8 92°; C2-C3-S10-C11 -58° | 2.06
4: C1-C2-C3-S4 -123°; C2-C3-S4-C5 159°; C3-S4-C5-C6 -130°; C5-C6-C7-C8 -93°; C2-C3-S10-C11 -66° | 2.16
5: C1-C2-C3-S4 -117°; C2-C3-S4-C5 76°; C3-S4-C5-C6 138°; C5-C6-C7-C8 -13°; C2-C3-S10-C11 -174° | 2.91

C=C[C@H](S/C=C\C1CC1)S(C)(=O)=O:

1: C1-C2-C3-S4 -1°; C2-C3-S4-C5 162°; C3-S4-C5-C6 155°; C5-C6-C7-C8 140°; C2-C3-S10-C11 68° | 0.00
2: C1-C2-C3-S4 -128°; C2-C3-S4-C5 -56°; C3-S4-C5-C6 161°; C5-C6-C7-C8 -132°; C2-C3-S10-C11 176° | 1.58
3: C1-C2-C3-S4 -128°; C2-C3-S4-C5 -58°; C3-S4-C5-C6 166°; C5-C6-C7-C8 131°; C2-C3-S10-C11 174° | 1.71
4: C1-C2-C3-S4 -145°; C2-C3-S4-C5 162°; C3-S4-C5-C6 -172°; C5-C6-C7-C8 130°; C2-C3-S10-C11 59° | 1.95
5: C1-C2-C3-S4 -116°; C2-C3-S4-C5 79°; C3-S4-C5-C6 68°; C5-C6-C7-C8 162°; C2-C3-S10-C11 -174° | 1.97

C=C[C@H](S/C=C\C1CC1)c1ccc(C#N)cc1:

1: C1-C2-C3-S4 132°; C2-C3-S4-C5 163°; C3-S4-C5-C6 100°; C5-C6-C7-C8 151°; C2-C3-C10-C11 60° | 0.00
2: C1-C2-C3-S4 -113°; C2-C3-S4-C5 63°; C3-S4-C5-C6 141°; C5-C6-C7-C8 -151°; C2-C3-C10-C11 -117° | 0.47
3: C1-C2-C3-S4 -119°; C2-C3-S4-C5 -66°; C3-S4-C5-C6 -99°; C5-C6-C7-C8 -147°; C2-C3-C10-C11 -154° | 0.55
4: C1-C2-C3-S4 -112°; C2-C3-S4-C5 -171°; C3-S4-C5-C6 -65°; C5-C6-C7-C8 -158°; C2-C3-C10-C11 -120° | 1.27
5: C1-C2-C3-S4 -116°; C2-C3-S4-C5 61°; C3-S4-C5-C6 173°; C5-C6-C7-C8 -130°; C2-C3-C10-C11 -115° | 2.22